Reaction energies (calculated, gas phase, 298.15 K, ±1 kcal/mol)

reaction: type | heat of reaction (kcal/mol) | Gibbs energy of reaction (kcal/mol)
O=C(O)C(O)(OCCO)S(=O)(=O)c1nc(Cl)ns1 + Cl (hydrogen chloride) → O=C(O)C(Cl)(OCCO)S(=O)(=O)c1nc(Cl)ns1 + O (water): reverse of the exchange of chlorine for hydroxyl | 5.2 | 5.3
C=COC(Cl)(C(=O)O)S(=O)(=O)c1nc(Cl)ns1 + O (water) → O=C(O)C(Cl)(OCCO)S(=O)(=O)c1nc(Cl)ns1: reverse of the loss of water | -11.9 | 0.0
CCO (ethanol) + COC(Cl)(C(=O)O)S(=O)(=O)c1nc(Cl)ns1 → O=C(O)C(Cl)(OCCO)S(=O)(=O)c1nc(Cl)ns1 + C (methane): reverse of the exchange of groups with methane | -8.0 | -4.9
CNC(=O)C(Cl)(OCCO)S(=O)(=O)c1nc(Cl)ns1 + O (water) → O=C(O)C(Cl)(OCCO)S(=O)(=O)c1nc(Cl)ns1 + CN (methylamine): reverse of the condensation of the acid with methylamine | 13.6 | 13.1
O=C(O)C(Cl)(OCC(O)Cl)S(=O)(=O)c1nc(Cl)ns1 + Cl (hydrogen chloride) → O=C(O)C(Cl)(OCCO)S(=O)(=O)c1nc(Cl)ns1 + ClCl (chlorine): reverse of the chlorination of a saturated carbon | 32.4 | 31.5
O=C(O)C(Cl)(OC(Cl)CO)S(=O)(=O)c1nc(Cl)ns1 + Cl (hydrogen chloride) → O=C(O)C(Cl)(OCCO)S(=O)(=O)c1nc(Cl)ns1 + ClCl (chlorine): reverse of the chlorination of a saturated carbon | 28.4 | 27.8
O=S(=O)(c1nc(Cl)ns1)C(Cl)OCCO + O=C=O (carbon dioxide) → O=C(O)C(Cl)(OCCO)S(=O)(=O)c1nc(Cl)ns1: reverse of the loss of carbon dioxide | 14.4 | 25.6
CC(=O)O (acetic acid) + O=S(=O)(c1nc(Cl)ns1)C(Cl)OCCO → O=C(O)C(Cl)(OCCO)S(=O)(=O)c1nc(Cl)ns1 + C (methane): reverse of the exchange of groups with methane | 5.3 | 8.5